Bond dissociation enthalpies (computed, isolated molecules, 298.15 K, machine-learned potential, ±0.5 kcal/mol):

**CC(C)C1CC(N)OC1=O**

bond	radicals formed	bond dissociation enthalpy (kcal/mol)
C-C	[CH3] (methyl radical) + C[CH]C1CC(N)OC1=O	88.4
C-C	C[CH]C (isopropyl radical) + NC1C[CH]C(=O)O1	83.4
C-N	CC(C)C1C[CH]OC1=O + [NH2] (amino radical)	91.7
C-H	[CH2]C(C)C1CC(N)OC1=O + [H] (hydrogen atom)	101.7
C-H	C[C](C)C1CC(N)OC1=O + [H] (hydrogen atom)	97.0
C-H	CC(C)[C]1CC(N)OC1=O + [H] (hydrogen atom)	91.7
C-H	CC(C)C1[CH]C(N)OC1=O + [H] (hydrogen atom)	99.1
C-H	CC(C)C1C[C](N)OC1=O + [H] (hydrogen atom)	96.3
N-H	CC(C)C1CC([NH])OC1=O + [H] (hydrogen atom)	104.3

**CC(C)C1CC(O)C(=O)O1**

bond	radicals formed	bond dissociation enthalpy (kcal/mol)
C-C	[CH3] (methyl radical) + C[CH]C1CC(O)C(=O)O1	89.5
C-C	C[CH]C (isopropyl radical) + O=C1O[CH]CC1O	89.4
C-O	CC(C)C1C[CH]C(=O)O1 + [OH] (hydroxyl radical)	90.2
C-H	[CH2]C(C)C1CC(O)C(=O)O1 + [H] (hydrogen atom)	102.1
C-H	C[C](C)C1CC(O)C(=O)O1 + [H] (hydrogen atom)	97.9
C-H	CC(C)[C]1CC(O)C(=O)O1 + [H] (hydrogen atom)	97.2
C-H	CC(C)C1[CH]C(O)C(=O)O1 + [H] (hydrogen atom)	101.4
C-H	CC(C)C1C[C](O)C(=O)O1 + [H] (hydrogen atom)	85.1
O-H	CC(C)C1CC([O])C(=O)O1 + [H] (hydrogen atom)	109.2

**CC(C)C1CC(S(C)(=O)=O)C(=O)O1**

bond	radicals formed	bond dissociation enthalpy (kcal/mol)
C-C	[CH3] (methyl radical) + C[CH]C1CC(S(C)(=O)=O)C(=O)O1	89.5
C-C	C[CH]C (isopropyl radical) + CS(=O)(=O)C1C[CH]OC1=O	90.5
C-S	CC(C)C1C[CH]C(=O)O1 + C[S](=O)=O	66.2
C-S	CC(C)C1CC([S](=O)=O)C(=O)O1 + [CH3] (methyl radical)	74.8
C-H	[CH2]C(C)C1CC(S(C)(=O)=O)C(=O)O1 + [H] (hydrogen atom)	102.3
C-H	C[C](C)C1CC(S(C)(=O)=O)C(=O)O1 + [H] (hydrogen atom)	98.0
C-H	CC(C)[C]1CC(S(C)(=O)=O)C(=O)O1 + [H] (hydrogen atom)	97.9
C-H	CC(C)C1[CH]C(S(C)(=O)=O)C(=O)O1 + [H] (hydrogen atom)	99.0
C-H	CC(C)C1C[C](S(C)(=O)=O)C(=O)O1 + [H] (hydrogen atom)	97.2
C-H	[CH2]S(=O)(=O)C1CC(C(C)C)OC1=O + [H] (hydrogen atom)	104.6